Computed effects of one substituent (isolated molecules, 298.15 K, ±2 kJ/mol)

Bond dissociation enthalpy:

substituent      molecule                      product                                bond dissociation enthalpy (kJ/mol)
formyl           NC(=O)c1cccc(NCC=O)c1         NC(=O)c1cccc(N[CH]C=O)c1 + [H]         313.4
methoxycarbonyl  COC(=O)CNc1cccc(C(N)=O)c1     COC(=O)[CH]Nc1cccc(C(N)=O)c1 + [H]     333.8
cyano            N#CCNc1cccc(C(N)=O)c1         N#C[CH]Nc1cccc(C(N)=O)c1 + [H]         343.6
methylsulfonyl   CS(=O)(=O)CNc1cccc(C(N)=O)c1  CS(=O)(=O)[CH]Nc1cccc(C(N)=O)c1 + [H]  370.6
trifluoromethyl  NC(=O)c1cccc(NCC(F)(F)F)c1    NC(=O)c1cccc(N[CH]C(F)(F)F)c1 + [H]    379.0
H                CNc1cccc(C(N)=O)c1            [CH2]Nc1cccc(C(N)=O)c1 + [H]           383.0
acetamido        CC(=O)NCNc1cccc(C(N)=O)c1     CC(=O)N[CH]Nc1cccc(C(N)=O)c1 + [H]     395.8
acetoxy          CC(=O)OCNc1cccc(C(N)=O)c1     CC(=O)O[CH]Nc1cccc(C(N)=O)c1 + [H]     408.7

Deprotonation enthalpy:

substituent    molecule                  product                      deprotonation enthalpy (kJ/mol)
4-cyanophenyl  N#Cc1ccc(C(CN)C(=O)O)cc1  N#Cc1ccc([C-](CN)C(=O)O)cc1  1420.9
propynyl       CC#CC(CN)C(=O)O           CC#C[C-](CN)C(=O)O           1468.4
cyanomethyl    N#CCC(CN)C(=O)O           N#CC[C-](CN)C(=O)O           1477.5
mercapto       NCC(S)C(=O)O              NC[C-](S)C(=O)O              1479.7
methylthio     CSC(CN)C(=O)O             CS[C-](CN)C(=O)O             1494.2
H              NCCC(=O)O                 NC[CH-]C(=O)O                1530.0

Proton affinity:

substituent  molecule            product                 proton affinity (kJ/mol)
H            COC(=O)CCO          C[OH+]C(=O)CCO          797.9
methoxy      COCOC(=O)CCO        COC[OH+]C(=O)CCO        806.3
methylthio   CSCOC(=O)CCO        CSC[OH+]C(=O)CCO        814.1
isopropenyl  C=C(C)COC(=O)CCO    C=C(C)C[OH+]C(=O)CCO    815.9
isopropyl    CC(C)COC(=O)CCO     CC(C)C[OH+]C(=O)CCO     816.5
tert-butyl   CC(C)(C)COC(=O)CCO  CC(C)(C)C[OH+]C(=O)CCO  817.9
cyclopropyl  O=C(CCO)OCC1CC1     O=C(CCO)[OH+]CC1CC1     821.7
phenyl       O=C(CCO)OCc1ccccc1  O=C(CCO)[OH+]Cc1ccccc1  826.6